## Calculated bond dissociation enthalpies of Sc1cscc1C1CC1 (gas phase, 298.15 K, ±2 kJ/mol)

bond: radicals formed, bond dissociation enthalpy (kJ/mol)
C-H: Sc1[c]scc1C1CC1 + [H] (hydrogen atom), 495
C-H: Sc1cs[c]c1C1CC1 + [H] (hydrogen atom), 491
C-C: Sc1[c]csc1 + [CH]1CC1, 489
C-H: Sc1cscc1C1[CH]C1 + [H] (hydrogen atom), 456
C-H: Sc1cscc1[C]1CC1 + [H] (hydrogen atom), 412
C-S: [SH] (sulfanyl radical) + [c]1cscc1C1CC1, 378
S-H: [S]c1cscc1C1CC1 + [H] (hydrogen atom), 328